# Electron affinities of radicals, calculated (gas phase, 298.15 K, ±0.02 eV)

| radical | anion | electron affinity (eV) |
| --- | --- | --- |
| [NH]Cc1cnc(CN)o1 | [NH-]Cc1cnc(CN)o1 | 1.246 |
| [NH]Cc1ncc(CN)o1 | [NH-]Cc1ncc(CN)o1 | 1.173 |
| CC(C)(C)COC(=O)[N]CC1CC1 | CC(C)(C)COC(=O)[N-]CC1CC1 | 2.746 |
| CSc1cc(C[NH])ccn1 | CSc1cc(C[NH-])ccn1 | 1.293 |
| N#C[CH]C(O)C(O)CC=O | N#C[CH-]C(O)C(O)CC=O | 2.172 |
| N#CCC([O])C(O)CC=O | N#CCC([O-])C(O)CC=O | 3.453 |
| N#CCC(O)C([O])CC=O | N#CCC(O)C([O-])CC=O | 3.295 |
| N#CCC(O)C(O)[CH]C=O | N#CCC(O)C(O)[CH-]C=O | 2.956 |
| O=C1[CH]CC(S)CC1Br | O=C1[CH-]CC(S)CC1Br | 2.333 |
| O=C1CCC([S])CC1Br | O=C1CCC([S-])CC1Br | 2.745 |
| O=C1CCC(S)C[C]1Br | O=C1CCC(S)C[C-]1Br | 2.215 |